## Bond dissociation enthalpies, computed (gas phase, 298.15 K, ±0.5 kcal/mol)

### NCN1CCCCC1=O

bond	radicals formed	bond dissociation enthalpy (kcal/mol)
N-H	[NH]CN1CCCCC1=O + [H]	101.5
C-H	NCN1C[CH]CCC1=O + [H]	99.4
C-H	NCN1CC[CH]CC1=O + [H]	99.0
C-H	N[CH]N1CCCCC1=O + [H]	94.2
C-H	NCN1CCC[CH]C1=O + [H]	93.5
C-H	NCN1[CH]CCCC1=O + [H]	90.3
C-N	[CH2]N + O=C1CCCC[N]1	89.1
C-N	[NH2] + [CH2]N1CCCCC1=O	82.4

### NN1CCC(Br)CC1=O

bond	radicals formed	bond dissociation enthalpy (kcal/mol)
C-H	NN1CC[C](Br)CC1=O + [H]	97.6
C-H	NN1C[CH]C(Br)CC1=O + [H]	97.0
C-H	NN1CCC(Br)[CH]C1=O + [H]	92.7
C-H	NN1[CH]CC(Br)CC1=O + [H]	91.7
N-H	[NH]N1CCC(Br)CC1=O + [H]	83.4
N-N	[NH2] + O=C1CC(Br)CC[N]1	76.1
C-Br	NN1CC[CH]CC1=O + [Br]	70.7

### NN1CCC(C(F)(F)F)CC1=O

bond	radicals formed	bond dissociation enthalpy (kcal/mol)
C-F	NN1CCC([C](F)F)CC1=O + [F]	127.7
C-H	NN1C[CH]C(C(F)(F)F)CC1=O + [H]	100.7
C-H	NN1CC[C](C(F)(F)F)CC1=O + [H]	99.8
C-C	NN1CC[CH]CC1=O + F[C](F)F	99.5
C-H	NN1CCC(C(F)(F)F)[CH]C1=O + [H]	95.4
C-H	NN1[CH]CC(C(F)(F)F)CC1=O + [H]	91.8
N-H	[NH]N1CCC(C(F)(F)F)CC1=O + [H]	83.4
N-N	[NH2] + O=C1CC(C(F)(F)F)CC[N]1	76.2

### NN1CCC(C2CC2)CC1=O

bond	radicals formed	bond dissociation enthalpy (kcal/mol)
C-H	NN1CCC(C2[CH]C2)CC1=O + [H]	109.0
C-H	NN1CCC([C]2CC2)CC1=O + [H]	106.7
C-H	NN1C[CH]C(C2CC2)CC1=O + [H]	100.9
C-C	NN1CC[CH]CC1=O + [CH]1CC1	98.5
C-H	NN1CC[C](C2CC2)CC1=O + [H]	96.3
C-H	NN1CCC(C2CC2)[CH]C1=O + [H]	95.1
C-H	NN1[CH]CC(C2CC2)CC1=O + [H]	91.4
N-H	[NH]N1CCC(C2CC2)CC1=O + [H]	82.8
N-N	[NH2] + O=C1CC(C2CC2)CC[N]1	75.4